# Interaction energies (computed, isolated molecules, molecules kept rigid in the shapes that they have in contact, zero with the same shapes far apart, machine-learned potential, ±0.4 kJ/mol)

## methyl formate (COC=O) and acrolein (C=CC=O), C···O

| distance (Å) | energy (kJ/mol) |
| --- | --- |
| 2.70 | -3.7 |
| 2.90 | -10.1 |
| 3.10 | -11.5 |
| 3.30 | -10.8 |
| 3.50 | -9.3 |
| 3.80 | -7.0 |
| 4.10 | -5.0 |
| 4.60 | -2.9 |
| 5.10 | -1.7 |
| 6.10 | -0.6 |
| 7.10 | -0.3 |
| 9.10 | 0.0 |

## C#CN(C)C and pyridine (c1ccncc1), C···C

| distance (Å) | energy (kJ/mol) |
| --- | --- |
| 2.95 | -7.5 |
| 3.15 | -14.9 |
| 3.35 | -16.6 |
| 3.55 | -15.8 |
| 3.75 | -13.9 |
| 4.05 | -10.7 |
| 4.35 | -8.0 |
| 4.85 | -4.9 |
| 5.35 | -3.0 |
| 6.35 | -1.3 |
| 7.35 | -0.6 |
| 9.35 | -0.2 |

## CC(=O)[C@@H](N)O and dimethyl sulfide (CSC), C···S

| distance (Å) | energy (kJ/mol) |
| --- | --- |
| 2.97 | -12.1 |
| 3.17 | -21.2 |
| 3.37 | -23.4 |
| 3.57 | -22.2 |
| 3.77 | -19.5 |
| 4.07 | -15.2 |
| 4.37 | -11.4 |
| 4.87 | -7.0 |
| 5.37 | -4.3 |
| 6.37 | -1.8 |
| 7.37 | -0.9 |
| 9.37 | -0.3 |

## N=C(O)C[SiH3] and acetamide (CC(N)=O), H···O

| distance (Å) | energy (kJ/mol) |
| --- | --- |
| 1.26 | -18.6 |
| 1.46 | -69.0 |
| 1.66 | -79.5 |
| 1.86 | -74.2 |
| 2.06 | -63.6 |
| 2.36 | -47.1 |
| 2.66 | -33.9 |
| 3.16 | -19.6 |
| 3.66 | -11.7 |
| 4.66 | -4.8 |
| 5.66 | -2.2 |
| 7.66 | -0.7 |